# Bonds broken and formed (computed, isolated molecules, 298.15 K, bond dissociation enthalpies in kJ/mol, ±2 kJ/mol)

CNC1CNCO1 + CCl → C + CNC1OCNC1Cl
Broken: H-C in CNC1CNCO1 399, C-Cl in CCl 350
Formed: H-C in C 438, C-Cl in CNC1OCNC1Cl 344
ΔH = 749 - 782 = -33 kJ/mol